Computed reaction energies (gas phase, 298.15 K, ±0.7 kcal/mol)

reaction	type	ΔH (kcal/mol)
CC(=O)Cc1cc(CC(C)=NO)on1 + water, O → CC(=O)Cc1cc(CC(C)=O)on1 + hydroxylamine, NO	reverse of the oxime formation	11.2
CC(=O)Cc1cc(CC(C)O)no1 → CC(=O)Cc1cc(CC(C)=O)on1 + hydrogen, [H][H]	reverse of the hydrogenation of the C=O bond	16.3
COC(C)(O)Cc1cc(CC(C)=O)on1 → CC(=O)Cc1cc(CC(C)=O)on1 + methanol, CO	reverse of the addition of methanol to the carbonyl group	11.3
CC(=O)Cc1noc(CC(C)=O)c1Cl + hydrogen chloride, Cl → CC(=O)Cc1cc(CC(C)=O)on1 + chlorine, ClCl	reverse of the chlorination of the aromatic ring	26.3
CC(=O)Cc1cc(CC(C)=NO)no1 + water, O → CC(=O)Cc1cc(CC(C)=O)on1 + hydroxylamine, NO	reverse of the oxime formation	11.6
COC(C)(O)Cc1cc(CC(C)=O)no1 → CC(=O)Cc1cc(CC(C)=O)on1 + methanol, CO	reverse of the addition of methanol to the carbonyl group	9.8
CN=C(C)Cc1cc(CC(C)=O)no1 + water, O → CC(=O)Cc1cc(CC(C)=O)on1 + methylamine, CN	reverse of the imine formation with methylamine	1.0
CC(=O)Cc1cc(CC(C)(O)O)no1 → CC(=O)Cc1cc(CC(C)=O)on1 + water, O	reverse of the hydration of the carbonyl group	7.6
CC(O)Cc1cc(N)on1 → CC(=O)Cc1cc(N)on1 + hydrogen, [H][H]	reverse of the hydrogenation of the C=O bond	15.8
CC(O)(O)Cc1cc(N)on1 → CC(=O)Cc1cc(N)on1 + water, O	reverse of the hydration of the carbonyl group	7.6
CC(Cc1cc(N)on1)=NO + water, O → CC(=O)Cc1cc(N)on1 + hydroxylamine, NO	reverse of the oxime formation	11.4
CN=C(C)Cc1cc(N)on1 + water, O → CC(=O)Cc1cc(N)on1 + methylamine, CN	reverse of the imine formation with methylamine	1.0
Nc1cc(CC(=O)CCl)no1 + hydrogen chloride, Cl → CC(=O)Cc1cc(N)on1 + chlorine, ClCl	reverse of the chlorination of a saturated carbon	24.2
CC(=O)Cc1noc(N)c1Cl + hydrogen chloride, Cl → CC(=O)Cc1cc(N)on1 + chlorine, ClCl	reverse of the chlorination of the aromatic ring	25.2
COC(C)(O)Cc1cc(N)on1 → CC(=O)Cc1cc(N)on1 + methanol, CO	reverse of the addition of methanol to the carbonyl group	11.0
CC(O)Cc1ccno1 → CC(=O)Cc1ccno1 + hydrogen, [H][H]	reverse of the hydrogenation of the C=O bond	16.1
CN=C(C)Cc1ccno1 + water, O → CC(=O)Cc1ccno1 + methylamine, CN	reverse of the imine formation with methylamine	1.2
COC(C)(O)Cc1ccno1 → CC(=O)Cc1ccno1 + methanol, CO	reverse of the addition of methanol to the carbonyl group	11.0
CC(=O)Cc1oncc1[N+](=O)[O-] + water, O → CC(=O)Cc1ccno1 + nitric acid, O[N+](=O)[O-]	reverse of the nitration of the aromatic ring with nitric acid	26.3
CC(O)(O)Cc1ccno1 → CC(=O)Cc1ccno1 + water, O	reverse of the hydration of the carbonyl group	7.5
CC(O)(C#N)Cc1ccno1 → CC(=O)Cc1ccno1 + hydrogen cyanide, C#N	reverse of the addition of hydrogen cyanide to the carbonyl group	12.1
O=C(CCl)Cc1ccno1 + hydrogen chloride, Cl → CC(=O)Cc1ccno1 + chlorine, ClCl	reverse of the chlorination of a saturated carbon	24.8
CC(=O)Cc1cc(Cl)no1 + hydrogen chloride, Cl → CC(=O)Cc1ccno1 + chlorine, ClCl	reverse of the chlorination of the aromatic ring	26.3
CC(Cc1ccon1)=NO + water, O → CC(=O)Cc1ccon1 + hydroxylamine, NO	reverse of the oxime formation	11.5
COC(C)(O)Cc1ccon1 → CC(=O)Cc1ccon1 + methanol, CO	reverse of the addition of methanol to the carbonyl group	11.3
CC(=O)Cc1nocc1Cl + hydrogen chloride, Cl → CC(=O)Cc1ccon1 + chlorine, ClCl	reverse of the chlorination of the aromatic ring	24.6
CC(O)(C#N)Cc1ccon1 → CC(=O)Cc1ccon1 + hydrogen cyanide, C#N	reverse of the addition of hydrogen cyanide to the carbonyl group	12.8
CC(O)Cc1ccon1 → CC(=O)Cc1ccon1 + hydrogen, [H][H]	reverse of the hydrogenation of the C=O bond	15.9
acetaldehyde, CC=O + CCc1ccon1 → CC(=O)Cc1ccon1 + methane, C	reverse of the exchange of groups with methane	-8.7
CC(=O)Cc1cc(Cl)on1 + hydrogen chloride, Cl → CC(=O)Cc1ccon1 + chlorine, ClCl	reverse of the chlorination of the aromatic ring	25.9
O=C(CCl)Nc1cc(-c2ccccc2)on1 + hydrogen chloride, Cl → CC(=O)Nc1cc(-c2ccccc2)on1 + chlorine, ClCl	reverse of the chlorination of a saturated carbon	26.0
CC(=O)Nc1cc(-c2cccc(Cl)c2)on1 + hydrogen chloride, Cl → CC(=O)Nc1cc(-c2ccccc2)on1 + chlorine, ClCl	reverse of the chlorination of the aromatic ring	28.9
CC(=O)Nc1noc(-c2ccccc2)c1[N+](=O)[O-] + water, O → CC(=O)Nc1cc(-c2ccccc2)on1 + nitric acid, O[N+](=O)[O-]	reverse of the nitration of the aromatic ring with nitric acid	21.1
CC(=O)Nc1cc(-c2ccccc2Cl)on1 + hydrogen chloride, Cl → CC(=O)Nc1cc(-c2ccccc2)on1 + chlorine, ClCl	reverse of the chlorination of the aromatic ring	26.7
ethane, CC + O=CNc1cc(-c2ccccc2)on1 → CC(=O)Nc1cc(-c2ccccc2)on1 + methane, C	reverse of the exchange of groups with methane	-9.2
CC(=O)Nc1cc(-c2ccccc2[N+](=O)[O-])on1 + water, O → CC(=O)Nc1cc(-c2ccccc2)on1 + nitric acid, O[N+](=O)[O-]	reverse of the nitration of the aromatic ring with nitric acid	23.3
acetic acid, CC(=O)O + Nc1cc(-c2ccccc2)on1 → CC(=O)Nc1cc(-c2ccccc2)on1 + water, O	reverse of the hydrolysis of the C(=O)-N bond	-2.1
acetic acid, CC(=O)O + Nc1cc(-c2cccs2)on1 → CC(=O)Nc1cc(-c2cccs2)on1 + water, O	reverse of the hydrolysis of the C(=O)-N bond	-1.8
CC(=O)Nc1cc(-c2sccc2Cl)on1 + hydrogen chloride, Cl → CC(=O)Nc1cc(-c2cccs2)on1 + chlorine, ClCl	reverse of the chlorination of the aromatic ring	27.3
ethane, CC + O=CNc1cc(-c2cccs2)on1 → CC(=O)Nc1cc(-c2cccs2)on1 + methane, C	reverse of the exchange of groups with methane	-9.2
CC(=O)Nc1cc(-c2cc([N+](=O)[O-])cs2)on1 + water, O → CC(=O)Nc1cc(-c2cccs2)on1 + nitric acid, O[N+](=O)[O-]	reverse of the nitration of the aromatic ring with nitric acid	27.7
O=C(CCl)Nc1cc(-c2cccs2)on1 + hydrogen chloride, Cl → CC(=O)Nc1cc(-c2cccs2)on1 + chlorine, ClCl	reverse of the chlorination of a saturated carbon	26.1
CC(=O)Nc1noc(-c2cccs2)c1Cl + hydrogen chloride, Cl → CC(=O)Nc1cc(-c2cccs2)on1 + chlorine, ClCl	reverse of the chlorination of the aromatic ring	23.2
CC(=O)Nc1cc(-c2ccc([N+](=O)[O-])s2)on1 + water, O → CC(=O)Nc1cc(-c2cccs2)on1 + nitric acid, O[N+](=O)[O-]	reverse of the nitration of the aromatic ring with nitric acid	25.5
CC(=O)Nc1cc(Cl)no1 + hydrogen bromide, Br → CC(=O)Nc1cc(Br)no1 + hydrogen chloride, Cl	reverse of the exchange of bromine for chlorine	-1.0
CC(=O)Nc1onc(Br)c1Cl + hydrogen chloride, Cl → CC(=O)Nc1cc(Br)no1 + chlorine, ClCl	reverse of the chlorination of the aromatic ring	21.1
O=C(CCl)Nc1cc(Br)no1 + hydrogen chloride, Cl → CC(=O)Nc1cc(Br)no1 + chlorine, ClCl	reverse of the chlorination of a saturated carbon	25.8
CC(=O)Nc1onc(Br)c1[N+](=O)[O-] + water, O → CC(=O)Nc1cc(Br)no1 + nitric acid, O[N+](=O)[O-]	reverse of the nitration of the aromatic ring with nitric acid	22.2
acetic acid, CC(=O)O + Nc1cc(Br)no1 → CC(=O)Nc1cc(Br)no1 + water, O	reverse of the hydrolysis of the C(=O)-N bond	-0.5
ethane, CC + O=CNc1cc(Br)no1 → CC(=O)Nc1cc(Br)no1 + methane, C	reverse of the exchange of groups with methane	-9.6
COC(C)(O)c1cc(NC(C)=O)no1 → CC(=O)Nc1cc(C(C)=O)on1 + methanol, CO	reverse of the addition of methanol to the carbonyl group	8.3
CC(=O)Nc1cc(C(=O)CCl)on1 + hydrogen chloride, Cl → CC(=O)Nc1cc(C(C)=O)on1 + chlorine, ClCl	reverse of the chlorination of a saturated carbon	23.0
CC(=O)Nc1cc(C)on1 + acetaldehyde, CC=O → CC(=O)Nc1cc(C(C)=O)on1 + methane, C	reverse of the exchange of groups with methane	-5.5
CN=C(C)c1cc(NC(C)=O)no1 + water, O → CC(=O)Nc1cc(C(C)=O)on1 + methylamine, CN	reverse of the imine formation with methylamine	2.2
CC(=O)Nc1cc(C(C)=NO)on1 + water, O → CC(=O)Nc1cc(C(C)=O)on1 + hydroxylamine, NO	reverse of the oxime formation	12.0
CC(=O)Nc1noc(C(C)=O)c1Cl + hydrogen chloride, Cl → CC(=O)Nc1cc(C(C)=O)on1 + chlorine, ClCl	reverse of the chlorination of the aromatic ring	21.7
CC(=O)Nc1noc(C(C)=O)c1[N+](=O)[O-] + water, O → CC(=O)Nc1cc(C(C)=O)on1 + nitric acid, O[N+](=O)[O-]	reverse of the nitration of the aromatic ring with nitric acid	16.7
CC(=O)c1cc(NC(=O)CCl)no1 + hydrogen chloride, Cl → CC(=O)Nc1cc(C(C)=O)on1 + chlorine, ClCl	reverse of the chlorination of a saturated carbon	25.9